**Calculated acidities (gas phase, 298.15 K, ±0.5 kcal/mol)**

**N#Cc1ccncc1CO**

{"ion_formed": "N#Cc1ccncc1C[O-]", "atom": "O", "deprotonation_enthalpy_kcal_per_mol": 357.1}

**N#Cc1cnccc1C(=O)O**

{"ion_formed": "N#Cc1cnccc1C(=O)[O-]", "atom": "O", "deprotonation_enthalpy_kcal_per_mol": 324.3}

**N#Cc1cnccc1C(N)=O**

{"ion_formed": "N#Cc1cnccc1C([NH-])=O", "atom": "N", "deprotonation_enthalpy_kcal_per_mol": 342.3}